Computed conformers (isolated molecules, atoms numbered as in the SMILES, hydrogens last, from a machine-learned potential, ±0.004 eV):

CC(=O)Cc1cc(Oc2ccccc2)on1

conformer	shape	energy above the lowest (eV)
1	C1-C2-C4-C5 -79°; C2-C4-C5-C6 -66°; C6-C7-O8-C9 3°; C7-O8-C9-C10 -108°	0.000
2	C1-C2-C4-C5 -77°; C2-C4-C5-C6 -67°; C6-C7-O8-C9 4°; C7-O8-C9-C10 -112°	0.000
3	C1-C2-C4-C5 -77°; C2-C4-C5-C6 -65°; C6-C7-O8-C9 -3°; C7-O8-C9-C10 105°	0.002
4	C1-C2-C4-C5 -80°; C2-C4-C5-C6 -68°; C6-C7-O8-C9 -5°; C7-O8-C9-C10 101°	0.003
5	C1-C2-C4-C5 -159°; C2-C4-C5-C6 -53°; C6-C7-O8-C9 -11°; C7-O8-C9-C10 112°	0.034

CC(=O)O[C@H]1C[C@H]([N+](=O)[O-])C(=O)O1

conformer	shape	energy above the lowest (eV)
1	C1-C2-O4-C5 -176°; C2-O4-C5-C6 -58°; C6-C7-N8-O9 -48°	0.000
2	C1-C2-O4-C5 175°; C2-O4-C5-C6 163°; C6-C7-N8-O9 -47°	0.007
3	C1-C2-O4-C5 177°; C2-O4-C5-C6 85°; C6-C7-N8-O9 134°	0.030

CC(=O)O[C@H]1C[C@@H]([N+](=O)[O-])C(=O)O1

conformer	shape	energy above the lowest (eV)
1	C1-C2-O4-C5 174°; C2-O4-C5-C6 166°; C6-C7-N8-O9 114°	0.000
2	C1-C2-O4-C5 -176°; C2-O4-C5-C6 73°; C6-C7-N8-O9 -164°	0.015
3	C1-C2-O4-C5 177°; C2-O4-C5-C6 161°; C6-C7-N8-O9 -136°	0.019
4	C1-C2-O4-C5 177°; C2-O4-C5-C6 79°; C6-C7-N8-O9 -136°	0.054
5	C1-C2-O4-C5 -177°; C2-O4-C5-C6 -61°; C6-C7-N8-O9 164°	0.095

CSC/C=C\C(=O)CCl

conformer	shape	energy above the lowest (eV)
1	C1-S2-C3-C4 70°; S2-C3-C4-C5 -103°; C4-C5-C6-O7 -3°; C5-C6-C8-Cl9 -60°	0.000
2	C1-S2-C3-C4 69°; S2-C3-C4-C5 -105°; C4-C5-C6-O7 2°; C5-C6-C8-Cl9 -57°	0.002
3	C1-S2-C3-C4 -69°; S2-C3-C4-C5 109°; C4-C5-C6-O7 -11°; C5-C6-C8-Cl9 -52°	0.009